Relaxed molecules: calculated positions (Å); atoms in the order of the SMILES, hydrogens last

# FC(F)/C=C\OCC(F)F

Double bond: C4=C5

C4=C5 Z: C2 and O6 on the same side

{"atoms": ["F", "C", "F", "C", "C", "O", "C", "C", "F", "F", "H", "H", "H", "H", "H", "H"],
 "positions": [[-2.233, 2.371, 1.166], [-2.193, 1.019, 1.001], [-3.465, 0.574, 1.206], [-1.75, 0.686, -0.374], [-0.683, -0.062, -0.638], [0.076, -0.609, 0.351], [1.257, -1.261, -0.066], [2.392, -0.276, -0.209], [2.153, 0.555, -1.254], [3.527, -0.964, -0.484], [-1.558, 0.602, 1.777], [-2.334, 1.078, -1.193], [-0.371, -0.282, -1.65], [1.512, -1.984, 0.704], [1.117, -1.779, -1.017], [2.552, 0.333, 0.679]]}

# C#C/C=C/c1cccc(C(=O)OC)c1

Double bonds: C3=C4, C10=O11
Triple bond: C1#C2
Aromatic bonds: C5:C6, C5:C14, C6:C7, C7:C8, C8:C9, C9:C14

C3=C4 E: C2 and C5 on opposite sides

{"atoms": ["C", "C", "C", "C", "C", "C", "C", "C", "C", "C", "O", "O", "C", "C", "H", "H", "H", "H", "H", "H", "H", "H", "H", "H"],
 "positions": [[3.455, 3.641, 2.994], [2.765, 2.868, 2.374], [1.963, 1.932, 1.664], [1.168, 2.288, 0.641], [0.315, 1.387, -0.136], [-0.346, 1.888, -1.262], [-1.162, 1.073, -2.038], [-1.337, -0.262, -1.702], [-0.687, -0.772, -0.576], [-0.838, -2.19, -0.152], [-0.288, -2.674, 0.807], [-1.659, -2.882, -0.956], [-1.832, -4.252, -0.577], [0.13, 0.043, 0.197], [4.059, 4.327, 3.534], [2.025, 0.901, 1.988], [1.151, 3.33, 0.344], [-0.214, 2.928, -1.528], [-1.66, 1.482, -2.905], [-1.97, -0.904, -2.295], [-0.878, -4.774, -0.608], [-2.24, -4.317, 0.427], [-2.522, -4.669, -1.301], [0.604, -0.395, 1.064]]}

# C#C[C@@H]1NC(=O)[C@H]1C

Double bond: C5=O6
Triple bond: C1#C2

{"atoms": ["C", "C", "C", "N", "C", "O", "C", "C", "H", "H", "H", "H", "H", "H", "H"],
 "positions": [[2.44, -1.921, -0.029], [1.425, -1.318, -0.265], [0.195, -0.586, -0.54], [0.327, 0.539, -1.469], [-0.073, 1.5, -0.578], [-0.233, 2.686, -0.673], [-0.255, 0.454, 0.535], [-1.657, 0.323, 1.086], [3.338, -2.45, 0.179], [-0.602, -1.276, -0.819], [0.647, 0.588, -2.421], [0.488, 0.57, 1.321], [-1.93, 1.229, 1.623], [-2.377, 0.18, 0.28], [-1.733, -0.52, 1.772]]}

# O=C(/C=C/[C@@H](O)CCl)CF

Double bonds: O1=C2, C3=C4

C5 [C@@H]: H13, O6, C7 clockwise seen from C4
C3=C4 E: C2 and C5 on opposite sides

{"atoms": ["O", "C", "C", "C", "C", "O", "C", "Cl", "C", "F", "H", "H", "H", "H", "H", "H", "H", "H"],
 "positions": [[-2.231, 0.398, -1.649], [-1.072, 0.753, -1.706], [-0.021, 0.277, -0.777], [-0.344, -0.606, 0.171], [0.616, -1.162, 1.17], [1.903, -0.659, 0.914], [0.143, -0.79, 2.567], [1.228, -1.512, 3.79], [-0.689, 1.732, -2.798], [0.632, 2.121, -2.722], [0.987, 0.643, -0.887], [-1.371, -0.948, 0.238], [0.605, -2.255, 1.088], [2.482, -0.983, 1.609], [0.175, 0.286, 2.706], [-0.857, -1.168, 2.762], [-0.86, 1.258, -3.764], [-1.322, 2.615, -2.713]]}

# O=C[C@@H](O)[C@@H](O)C(F)F

Double bond: O1=C2

C3 [C@@H]: H11, O4, C5 clockwise seen from C2
C5 [C@@H]: H13, O6, C7 clockwise seen from C3

{"atoms": ["O", "C", "C", "O", "C", "O", "C", "F", "F", "H", "H", "H", "H", "H", "H"],
 "positions": [[2.028, -2.137, -0.382], [1.463, -1.168, -0.835], [0.074, -0.806, -0.366], [-0.37, -1.712, 0.602], [0.066, 0.603, 0.217], [0.486, 1.482, -0.797], [-1.32, 0.955, 0.717], [-1.294, 2.252, 1.146], [-2.223, 0.892, -0.287], [1.924, -0.521, -1.591], [-0.587, -0.808, -1.241], [0.34, -2.364, 0.7], [0.734, 0.631, 1.085], [0.33, 2.383, -0.502], [-1.653, 0.321, 1.535]]}

# O=[N+]([O-])CSSCCCO

Double bond: O1=N2

{"atoms": ["O", "N", "O", "C", "S", "S", "C", "C", "C", "O", "H", "H", "H", "H", "H", "H", "H", "H", "H"],
 "positions": [[0.005, -1.85, -1.144], [1.083, -1.769, -0.565], [1.37, -2.332, 0.474], [2.115, -0.882, -1.184], [2.518, 0.55, -0.172], [1.035, 1.878, -0.586], [-0.033, 1.797, 0.888], [-0.835, 0.521, 1.063], [-1.881, 0.315, -0.021], [-2.549, -0.923, 0.115], [1.737, -0.588, -2.155], [3.024, -1.476, -1.256], [-0.689, 2.66, 0.75], [0.595, 1.997, 1.753], [-1.335, 0.557, 2.033], [-0.16, -0.336, 1.104], [-2.647, 1.087, 0.059], [-1.421, 0.403, -1.009], [-1.931, -1.61, -0.15]]}

# C#CC[C@@H](C#N)NC(C)=O

Double bond: C8=O10
Triple bonds: C1#C2, C5#N6

C4 [C@@H]: H14, C5, N7 clockwise seen from C3

{"atoms": ["C", "C", "C", "C", "C", "N", "N", "C", "C", "O", "H", "H", "H", "H", "H", "H", "H", "H"],
 "positions": [[-2.855, -0.833, 0.626], [-2.029, 0.014, 0.854], [-0.983, 0.995, 1.123], [0.412, 0.343, 1.152], [0.53, -0.605, 2.267], [0.598, -1.355, 3.144], [0.737, -0.33, -0.084], [1.166, 0.414, -1.15], [1.291, -0.333, -2.45], [1.423, 1.598, -1.036], [-3.601, -1.565, 0.441], [-0.963, 1.754, 0.343], [-1.168, 1.492, 2.075], [1.15, 1.133, 1.286], [0.34, -1.238, -0.246], [1.298, -1.412, -2.317], [0.452, -0.059, -3.087], [2.206, -0.016, -2.943]]}

# COCCC(=O)OCBr

Double bond: C5=O6

{"atoms": ["C", "O", "C", "C", "C", "O", "O", "C", "Br", "H", "H", "H", "H", "H", "H", "H", "H", "H"],
 "positions": [[-1.495, 1.013, 2.444], [-0.485, 0.389, 1.685], [0.164, 1.303, 0.831], [1.106, 0.508, -0.041], [0.348, -0.348, -1.016], [-0.693, -0.066, -1.537], [1.024, -1.504, -1.273], [0.451, -2.328, -2.247], [1.025, -1.811, -4.032], [-1.083, 1.81, 3.071], [-1.938, 0.253, 3.08], [-2.267, 1.437, 1.796], [-0.566, 1.83, 0.211], [0.723, 2.042, 1.417], [1.734, 1.18, -0.63], [1.759, -0.116, 0.564], [0.823, -3.329, -2.082], [-0.629, -2.261, -2.244]]}